Calculated vibrations (isolated molecules, harmonic)

**Cc1ccc([C@@H](O)CB(O)O)cc1, C9H13BO3**

Vibrational wavenumbers, cm⁻¹: 21, 31, 58, 60, 85, 166, 192, 225, 293, 323, 350, 354, 401, 414, 438, 458, 542, 568, 575, 632, 651, 730, 757, 766, 800, 830, 840, 856, 885, 964, 978, 989, 1011, 1037, 1040, 1065, 1074, 1127, 1128, 1164, 1199, 1224, 1241, 1244, 1299, 1316, 1336, 1381, 1388, 1415, 1418, 1441, 1451, 1458, 1497, 1502, 1554, 1625, 1665, 3006, 3030, 3040, 3094, 3106, 3129, 3165, 3170, 3182, 3190, 3735, 3833, 3851
Zero-point energy: 134.5 kcal/mol
Entropy at 298.15 K (vibrations below 60 cm^-1 counted as 60): 481.4 J/(mol K)
Rotational constants (GHz): 2.279, 0.324, 0.314

**Cc1ccc([C@@H](O)CC(F)(F)F)cc1, C10H11F3O**

Vibrational wavenumbers, cm⁻¹: 17, 30, 36, 60, 100, 160, 186, 212, 298, 319, 346, 348, 382, 404, 412, 495, 522, 542, 565, 584, 650, 658, 730, 779, 826, 842, 856, 879, 897, 965, 990, 1008, 1023, 1041, 1065, 1097, 1127, 1159, 1184, 1199, 1222, 1244, 1249, 1287, 1300, 1329, 1348, 1358, 1400, 1418, 1439, 1454, 1470, 1497, 1503, 1558, 1627, 1668, 3021, 3040, 3077, 3107, 3128, 3136, 3162, 3173, 3182, 3209, 3850
Zero-point energy: 122.2 kcal/mol
Entropy at 298.15 K (vibrations below 60 cm^-1 counted as 60): 485.7 J/(mol K)
Rotational constants (GHz): 1.793, 0.292, 0.277

**Cc1ccc([C@@H](O)COC(F)(F)F)cc1, C10H11F3O2**

Vibrational wavenumbers, cm⁻¹: 16, 27, 35, 46, 53, 128, 142, 196, 221, 248, 308, 348, 383, 396, 412, 442, 454, 507, 539, 568, 626, 628, 649, 685, 730, 778, 829, 844, 858, 913, 933, 965, 990, 1009, 1040, 1065, 1073, 1112, 1128, 1143, 1198, 1200, 1220, 1236, 1244, 1274, 1279, 1306, 1328, 1346, 1364, 1417, 1418, 1440, 1451, 1497, 1502, 1508, 1559, 1626, 1668, 3016, 3040, 3067, 3107, 3129, 3135, 3163, 3174, 3182, 3210, 3825
Zero-point energy: 125.2 kcal/mol
Entropy at 298.15 K (vibrations below 60 cm^-1 counted as 60): 507.9 J/(mol K)
Rotational constants (GHz): 1.556, 0.229, 0.221

**Cc1ccc([C@@H](O)CS)cc1, C9H12OS**

Vibrational wavenumbers, cm⁻¹: 29, 37, 58, 127, 186, 201, 272, 280, 332, 345, 412, 425, 478, 501, 530, 628, 649, 668, 719, 780, 807, 819, 849, 858, 952, 969, 988, 1009, 1024, 1040, 1065, 1112, 1135, 1187, 1201, 1223, 1245, 1258, 1313, 1328, 1337, 1360, 1418, 1426, 1440, 1465, 1497, 1502, 1554, 1624, 1665, 2692, 3039, 3046, 3075, 3106, 3128, 3134, 3159, 3173, 3180, 3207, 3734
Zero-point energy: 118.6 kcal/mol
Entropy at 298.15 K (vibrations below 60 cm^-1 counted as 60): 442.3 J/(mol K)
Rotational constants (GHz): 1.902, 0.519, 0.505